**Reaction enthalpies from bond strengths, computed (gas phase, 298.15 K, bond dissociation enthalpies in kJ/mol, from a machine-learned potential, ±2 kJ/mol)**

CCC1CCN(S)CC1 + N (ammonia) -> NCC1CCN(S)CC1 + C (methane); broken C-C in CCC1CCN(S)CC1 374, N-H in N (ammonia) 449; formed C-N in NCC1CCN(S)CC1 359, C-H in C (methane) 438; ΔH 823 - 797 = 26 kJ/mol

CCC1CCN(c2ccccc2)CC1 + O (water) -> OCCC1CCN(c2ccccc2)CC1 + [H][H] (hydrogen); broken C-H in CCC1CCN(c2ccccc2)CC1 401, O-H in O (water) 496; formed C-O in OCCC1CCN(c2ccccc2)CC1 381, H-H in [H][H] (hydrogen) 435; ΔH 897 - 816 = 81 kJ/mol

CCN1CCC(C(C)(C)C)CC1 + ClCl (chlorine) -> CC(C)(C)C1CCN(Cl)CC1 + CCCl (chloroethane); broken N-C in CCN1CCC(C(C)(C)C)CC1 336, Cl-Cl in ClCl (chlorine) 242; formed N-Cl in CC(C)(C)C1CCN(Cl)CC1 250, C-Cl in CCCl (chloroethane) 354; ΔH 578 - 604 = -26 kJ/mol